# Computed heats of reaction (isolated molecules, 298.15 K, from a machine-learned potential, ±3 kJ/mol)

reaction                                                                                 heat of reaction (kJ/mol)  Gibbs energy of reaction (kJ/mol)
N#Cc1ccc(C2CC(=O)N2)cc1 + C → C#N + Cc1ccc(C2CC(=O)N2)cc1                                35.0                       30.1
N#Cc1ccc(C2NC(=O)C2CO)cc1 + O[N+](=O)[O-] → N#Cc1ccc(C2NC(=O)C2CO)c([N+](=O)[O-])c1 + O  -106.0                     -97.6
NC(=O)C1C(=O)NC1Cl + ClCl → NC(=O)C1(Cl)C(=O)NC1Cl + Cl                                  -98.8                      -95.8
NC(=O)C1CC(=O)N1 + O → N + O=C1CC(C(=O)O)N1                                              12.2                       12.3
NC(=O)C1NC(=O)C1C(N)=O + ClCl → NC(=O)C1NC(=O)C1(Cl)C(N)=O + Cl                          -101.1                     -99.0
NC1CNC1=O + ClCl → NC1(Cl)CNC1=O + Cl                                                    -135.3                     -131.8
NC1NC(=O)C1OC(F)(F)F + ClCl → NC1(Cl)NC(=O)C1OC(F)(F)F + Cl                              -129.7                     -126.1
NCC1NC(=O)C1S + ClCl → NCC1NC(=O)C1(S)Cl + Cl                                            -115.6                     -109.7
Nc1ccc(C2C(=O)NC2OC(F)(F)F)cc1 + ClCl → Nc1ccc(C2(Cl)C(=O)NC2OC(F)(F)F)cc1 + Cl          -109.6                     -106.2
Nc1ccc(C2CC(=O)N2)cc1 + ClCl → Nc1ccc(C2CC(=O)N2)cc1Cl + Cl                              -127.0                     -123.8
Nc1ccc(C2CNC2=O)cc1 + ClCl → Nc1ccc(C2C(=O)NC2Cl)cc1 + Cl                                -134.1                     -131.8
Nc1ccc(C2NC(=O)C2C=O)cc1 + C#N → N#CC(O)C1C(=O)NC1c1ccc(N)cc1                            -63.2                      -13.6